**Calculated bonds broken and formed (gas phase, 298.15 K, bond dissociation enthalpies in kJ/mol, from a machine-learned potential, ±3 kJ/mol)**

COP(=O)(O)OCc1ccc(N)cc1 + methane, C → COP(C)(=O)O + Nc1ccc(CO)cc1: ΔH 80.8 kJ/mol
  broken: P-O in COP(=O)(O)OCc1ccc(N)cc1 477.8, C-H in methane, C 438.0
  formed: P-C in COP(C)(=O)O 394.6, O-H in Nc1ccc(CO)cc1 440.4